## Calculated effects of one substituent (gas phase, 298.15 K, ±0.6 kcal/mol)

### Bond dissociation enthalpy

substituent	molecule	product	bond dissociation enthalpy (kcal/mol)
4-aminophenyl	N#Cc1ccc(C(N)Cc2ccc(N)cc2)cc1	N#Cc1ccc(C(N)[CH]c2ccc(N)cc2)cc1 + [H]	89.7
phenyl	N#Cc1ccc(C(N)Cc2ccccc2)cc1	N#Cc1ccc(C(N)[CH]c2ccccc2)cc1 + [H]	90.3
chloro	N#Cc1ccc(C(N)CCl)cc1	N#Cc1ccc(C(N)[CH]Cl)cc1 + [H]	99.9
carboxymethyl	N#Cc1ccc(C(N)CCC(=O)O)cc1	N#Cc1ccc(C(N)[CH]CC(=O)O)cc1 + [H]	100.4
aminomethyl	N#Cc1ccc(C(N)CCN)cc1	N#Cc1ccc(C(N)[CH]CN)cc1 + [H]	100.7
H	CC(N)c1ccc(C#N)cc1	[CH2]C(N)c1ccc(C#N)cc1 + [H]	102.4

substituent	molecule	product	bond dissociation enthalpy (kcal/mol)
hydroxymethyl	CN(C)CCCCCCO	CN(C)C[CH]CCCCO + [H]	97.2
hydroxy	CN(C)CCCCCO	CN(C)C[CH]CCCO + [H]	97.7
trifluoromethyl	CN(C)CCCCCC(F)(F)F	CN(C)C[CH]CCCC(F)(F)F + [H]	98.0
vinyl	C=CCCCCCN(C)C	C=CCCC[CH]CN(C)C + [H]	98.1
carbamoyl	CN(C)CCCCCC(N)=O	CN(C)C[CH]CCCC(N)=O + [H]	98.1
carboxy	CN(C)CCCCCC(=O)O	CN(C)C[CH]CCCC(=O)O + [H]	98.1
bromo	CN(C)CCCCCBr	CN(C)C[CH]CCCBr + [H]	98.1
chloro	CN(C)CCCCCCl	CN(C)C[CH]CCCCl + [H]	98.2
methylsulfonyl	CN(C)CCCCCS(C)(=O)=O	CN(C)C[CH]CCCS(C)(=O)=O + [H]	98.2
tert-butyl	CN(C)CCCCCC(C)(C)C	CN(C)C[CH]CCCC(C)(C)C + [H]	98.2
acetoxy	CC(=O)OCCCCCN(C)C	CC(=O)OCCC[CH]CN(C)C + [H]	98.2
methylthio	CSCCCCCN(C)C	CSCCC[CH]CN(C)C + [H]	98.2
aminomethyl	CN(C)CCCCCCN	CN(C)C[CH]CCCCN + [H]	98.3
isopropyl	CC(C)CCCCCN(C)C	CC(C)CCC[CH]CN(C)C + [H]	98.3
formyl	CN(C)CCCCCC=O	CN(C)C[CH]CCCC=O + [H]	98.3
acetyl	CC(=O)CCCCCN(C)C	CC(=O)CCC[CH]CN(C)C + [H]	98.3
ethyl	CCCCCCCN(C)C	CCCCC[CH]CN(C)C + [H]	98.3
amino	CN(C)CCCCCN	CN(C)C[CH]CCCN + [H]	98.3
cyano	CN(C)CCCCCC#N	CN(C)C[CH]CCCC#N + [H]	98.4
phenyl	CN(C)CCCCCc1ccccc1	CN(C)C[CH]CCCc1ccccc1 + [H]	98.4
cyclopropyl	CN(C)CCCCCC1CC1	CN(C)C[CH]CCCC1CC1 + [H]	98.4
ethynyl	C#CCCCCCN(C)C	C#CCCC[CH]CN(C)C + [H]	98.4
mercapto	CN(C)CCCCCS	CN(C)C[CH]CCCS + [H]	98.4
dimethylamino	CN(C)CCCCCN(C)C	CN(C)C[CH]CCCN(C)C + [H]	98.4
methoxy	COCCCCCN(C)C	COCCC[CH]CN(C)C + [H]	98.4
nitro	CN(C)CCCCC[N+](=O)[O-]	CN(C)C[CH]CCC[N+](=O)[O-] + [H]	98.4
benzyl	CN(C)CCCCCCc1ccccc1	CN(C)C[CH]CCCCc1ccccc1 + [H]	98.5
H	CCCCCN(C)C	CCC[CH]CN(C)C + [H]	98.5
methyl	CCCCCCN(C)C	CCCC[CH]CN(C)C + [H]	98.5
fluoro	CN(C)CCCCCF	CN(C)C[CH]CCCF + [H]	98.5
methoxycarbonyl	COC(=O)CCCCCN(C)C	COC(=O)CCC[CH]CN(C)C + [H]	98.5
acetamido	CC(=O)NCCCCCN(C)C	CC(=O)NCCC[CH]CN(C)C + [H]	98.5

### Deprotonation enthalpy

substituent	molecule	product	deprotonation enthalpy (kcal/mol)
mercapto	CN(C[Si](C)(C)C)C(=O)CS	CN(C[Si](C)(C)C)C(=O)[CH-]S	364.2
aminomethyl	CN(C[Si](C)(C)C)C(=O)CCN	CN(C[Si](C)(C)C)C(=O)[CH-]CN	369.9
allyl	C=CCCC(=O)N(C)C[Si](C)(C)C	C=CC[CH-]C(=O)N(C)C[Si](C)(C)C	370.3
dimethylamino	CN(C)CC(=O)N(C)C[Si](C)(C)C	CN(C)[CH-]C(=O)N(C)C[Si](C)(C)C	373.2
amino	CN(C[Si](C)(C)C)C(=O)CN	CN(C[Si](C)(C)C)C(=O)[CH-]N	373.4
H	CC(=O)N(C)C[Si](C)(C)C	[CH2-]C(=O)N(C)C[Si](C)(C)C	375.0